**Bond dissociation enthalpy by substituent (calculated, isolated molecules, 298.15 K, ±0.03 eV)**

substituent: molecule | product | bond dissociation enthalpy (eV)
amino: CCCC(=O)OC(=O)CN | CCCC(=O)OC(=O)[CH]N + [H] | 3.418
phenoxy: CCCC(=O)OC(=O)COc1ccccc1 | CCCC(=O)OC(=O)[CH]Oc1ccccc1 + [H] | 3.797
4-pyridyl: CCCC(=O)OC(=O)Cc1ccncc1 | CCCC(=O)OC(=O)[CH]c1ccncc1 + [H] | 3.812
methoxycarbonyl: CCCC(=O)OC(=O)CC(=O)OC | CCCC(=O)OC(=O)[CH]C(=O)OC + [H] | 4.089
benzyl: CCCC(=O)OC(=O)CCc1ccccc1 | CCCC(=O)OC(=O)[CH]Cc1ccccc1 + [H] | 4.093

amino: Nc1cc2ccc([N+](=O)[O-])cc2o1 | Nc1cc2ccc([N+](=O)[O-])[c]c2o1 + [H] | 5.107
ethyl: CCc1cc2ccc([N+](=O)[O-])cc2o1 | CCc1cc2ccc([N+](=O)[O-])[c]c2o1 + [H] | 5.109
cyclopropyl: O=[N+]([O-])c1ccc2cc(C3CC3)oc2c1 | O=[N+]([O-])c1[c]c2oc(C3CC3)cc2cc1 + [H] | 5.110
methoxy: COc1cc2ccc([N+](=O)[O-])cc2o1 | COc1cc2ccc([N+](=O)[O-])[c]c2o1 + [H] | 5.117
bromo: O=[N+]([O-])c1ccc2cc(Br)oc2c1 | O=[N+]([O-])c1[c]c2oc(Br)cc2cc1 + [H] | 5.130

trimethylsilyl: C=CCC(O)[Si](C)(C)C | C=CCC([O])[Si](C)(C)C + [H] | 4.145
mercapto: C=CCC(O)S | C=CCC([O])S + [H] | 4.517
aminomethyl: C=CCC(O)CN | C=CCC([O])CN + [H] | 4.654
acetyl: C=CCC(O)C(C)=O | C=CCC([O])C(C)=O + [H] | 4.672
cyano: C=CCC(O)C#N | C=CCC([O])C#N + [H] | 4.735